Bond lengths and angles of N/C=C\C=C\C(F)F, computed (gas phase, atoms numbered as in the SMILES, hydrogens last):

bond: length (Å)
- N1-C2: 1.382
- C2=C3: 1.348
- C3-C4: 1.444
- C4=C5: 1.341
- C5-C6: 1.479
- C6-F7: 1.365
- C6-F8: 1.364
- N1-H9: 1.004
- N1-H10: 1.005
- C2-H11: 1.081
- C3-H12: 1.080
- C4-H13: 1.086
- C5-H14: 1.083
- C6-H15: 1.090

angle: value (degrees)
- N1-C2-C3: 126.9
- C2-C3-C4: 124.8
- C3-C4-C5: 124.6
- C4-C5-C6: 121.7
- C5-C6-F7: 110.8
- C5-C6-F8: 110.8
- F7-C6-F8: 105.8